Relaxed molecules: calculated positions (Å); atoms in the order of the SMILES, hydrogens last

atom	x (Å)	y (Å)	z (Å)
C1	-0.526	-1.001	2.388
C2	0.007	-1.181	1.182
C3	0.788	-0.074	0.527
C4	0.341	0.142	-0.895
C5	-0.880	0.744	-1.183
C6	-1.257	0.885	-2.511
N7	-0.521	0.462	-3.544
C8	0.645	-0.115	-3.256
C9	1.120	-0.290	-1.960
O10	0.544	1.160	1.196
O11	0.867	0.936	2.594
C12	-0.249	0.259	3.144
H13	-1.145	-1.757	2.851
H14	-0.128	-2.097	0.626
H15	1.860	-0.288	0.544
H16	-1.520	1.102	-0.388
H17	-2.197	1.358	-2.761
H18	1.232	-0.452	-4.100
H19	2.082	-0.756	-1.791
H20	0.057	0.044	4.170
H21	-1.119	0.921	3.169

Bonds of each atom but hydrogen, with their lengths:
C1: C2 1.331, C12 1.495, H13 1.081
C2: C1 1.331, C3 1.505, H14 1.080
C3: C2 1.505, C4 1.506, O10 1.425, H15 1.093
C4: C3 1.506, C5 1.391, C9 1.388
C5: C4 1.391, C6 1.388, H16 1.082
C6: C5 1.388, N7 1.337, H17 1.082
N7: C6 1.337, C8 1.332
C8: N7 1.332, C9 1.391, H18 1.082
C9: C4 1.388, C8 1.391, H19 1.082
O10: C3 1.425, O11 1.452
O11: O10 1.452, C12 1.416
C12: C1 1.495, O11 1.416, H20 1.092, H21 1.094

Double bond: C1=C2
Aromatic bonds: C4:C5, C4:C9, C5:C6, C6:N7, N7:C8, C8:C9

C3 [C@@H]: H15, C4, O10 clockwise seen from C2

SMILES: C1=C[C@@H](c2ccncc2)OOC1

atom	x (Å)	y (Å)	z (Å)
O1	-1.372	1.665	1.040
C2	-0.711	0.665	0.877
C3	-0.058	0.323	-0.392
C4	0.652	-0.803	-0.470
Cl5	1.460	-1.312	-1.890
H6	-0.564	-0.059	1.697
H7	-0.174	0.998	-1.229
H8	0.768	-1.477	0.367

Bonds of each atom but hydrogen, with their lengths:
O1: C2 1.210
C2: O1 1.210, C3 1.468, H6 1.104
C3: C2 1.468, C4 1.333, H7 1.082
C4: C3 1.333, Cl5 1.711, H8 1.081
Cl5: C4 1.711

Double bonds: O1=C2, C3=C4

C3=C4 E: C2 and Cl5 on opposite sides

SMILES: O=C/C=C/Cl

atom	x (Å)	y (Å)	z (Å)
F1	-0.223	-3.671	1.279
C2	0.447	-2.573	1.823
C3	0.967	-1.703	0.737
C4	0.562	-0.441	0.575
C5	1.086	0.453	-0.472
C6	1.136	1.945	-0.241
C7	0.213	1.391	-1.282
C8	-1.263	1.521	-1.125
C9	-2.154	0.390	-0.870
O10	-1.814	1.315	0.175
H11	-0.259	-2.033	2.451
H12	1.249	-2.977	2.442
H13	1.702	-2.137	0.068
H14	-0.185	-0.028	1.243
H15	1.913	0.038	-1.034
H16	2.016	2.487	-0.552
H17	0.668	2.293	0.669
H18	0.530	1.511	-2.309
H19	-1.686	2.382	-1.633
H20	-3.185	0.433	-1.192
H21	-1.722	-0.597	-0.754

Bonds of each atom but hydrogen, with their lengths:
F1: C2 1.397
C2: F1 1.397, C3 1.485, H11 1.088, H12 1.091
C3: C2 1.485, C4 1.335, H13 1.085
C4: C3 1.335, C5 1.473, H14 1.084
C5: C4 1.473, C6 1.511, C7 1.516, H15 1.083
C6: C5 1.511, C7 1.498, H16 1.079, H17 1.081
C7: C5 1.516, C6 1.498, C8 1.490, H18 1.081
C8: C7 1.490, C9 1.462, O10 1.427, H19 1.086
C9: C8 1.462, O10 1.436, H20 1.081, H21 1.084
O10: C8 1.427, C9 1.436

Double bond: C3=C4

C3=C4 E: C2 and C5 on opposite sides

SMILES: FC/C=C/[C@@H]1C[C@@H]1[C@H]1CO1